Proton affinities (computed, isolated molecules, 298.15 K, machine-learned potential, ±0.02 eV)

**COC(=O)CNS(=O)(=O)c1cccc(F)c1**

ion formed,atom,proton affinity (eV)
COC(=[OH+])CNS(=O)(=O)c1cccc(F)c1,O,8.920
COC(=O)CNS(=O)(=[OH+])c1cccc(F)c1,O,8.510

**O=C(CC1CC1)c1cccc(Cl)c1**

ion formed,atom,proton affinity (eV)
[OH+]=C(CC1CC1)c1cccc(Cl)c1,O,9.060

**CN(C)C(O)C(O)C=O**

ion formed,atom,proton affinity (eV)
C[NH+](C)C(O)C(O)C=O,N,9.748

**CCOC1CC1CO**

ion formed,atom,proton affinity (eV)
CC[OH+]C1CC1CO,O,9.086